Conformers of NCc1ncccc1NS(=O)(=O)C1CCCC1 (computed, isolated molecules, atoms numbered as in the SMILES, hydrogens last, ±0.1 kcal/mol)

conformer	shape	energy above the lowest (kcal/mol)
1	H18-N1-C2-C3 -65°; N1-C2-C3-N4 131°; C7-C8-N9-S10 53°; C8-N9-S10-O11 -53°; N9-S10-C13-C14 -174°; hydrogen bond N9-H···N1 1.99 Å	0.00
2	H18-N1-C2-C3 -64°; N1-C2-C3-N4 127°; C7-C8-N9-S10 57°; C8-N9-S10-O11 -176°; N9-S10-C13-C14 -63°; hydrogen bond N9-H···N1 2.03 Å	0.62
3	H18-N1-C2-C3 -172°; N1-C2-C3-N4 -124°; C7-C8-N9-S10 -86°; C8-N9-S10-O11 -21°; N9-S10-C13-C14 63°; hydrogen bond N9-H···N1 2.05 Å	2.06
4	H18-N1-C2-C3 68°; N1-C2-C3-N4 -129°; C7-C8-N9-S10 29°; C8-N9-S10-O11 -175°; N9-S10-C13-C14 -64°; hydrogen bond N9-H···N1 1.98 Å	2.12
5	H18-N1-C2-C3 174°; N1-C2-C3-N4 126°; C7-C8-N9-S10 70°; C8-N9-S10-O11 106°; N9-S10-C13-C14 -55°; hydrogen bond N9-H···N1 1.97 Å	2.21